**Conformers (computed, isolated molecules, atoms numbered as in the SMILES, hydrogens last, machine-learned potential, ±0.4 kJ/mol)**

C=C(C)C(=O)CC(=O)SC

| conformer | shape | energy above the lowest (kJ/mol) |
| --- | --- | --- |
| 1 | C1-C2-C4-O5 178°; C2-C4-C6-C7 -70°; C4-C6-C7-O8 111°; C6-C7-S9-C10 178° | 0.00 |
| 2 | C1-C2-C4-O5 -180°; C2-C4-C6-C7 178°; C4-C6-C7-O8 -85°; C6-C7-S9-C10 -175° | 4.44 |
| 3 | C1-C2-C4-O5 -4°; C2-C4-C6-C7 -68°; C4-C6-C7-O8 -23°; C6-C7-S9-C10 176° | 11.29 |

CN(C)C[C@H](CO)CC(=O)O

| conformer | shape | energy above the lowest (kJ/mol) |
| --- | --- | --- |
| 1 | C1-N2-C4-C5 164°; N2-C4-C5-C6 -59°; C4-C5-C6-O7 68°; C5-C6-O7-H23 -49°; C4-C5-C8-C9 68°; hydrogen bond O7-H···N2 1.95 Å | 0.00 |
| 2 | C1-N2-C4-C5 70°; N2-C4-C5-C6 171°; C4-C5-C6-O7 -51°; C5-C6-O7-H23 -41°; C4-C5-C8-C9 48°; hydrogen bond O7-H···O10 1.88 Å | 2.21 |
| 3 | C1-N2-C4-C5 162°; N2-C4-C5-C6 -67°; C4-C5-C6-O7 -71°; C5-C6-O7-H23 -81°; C4-C5-C8-C9 171°; hydrogen bond O7-H···O10 2.15 Å | 3.19 |
| 4 | C1-N2-C4-C5 95°; N2-C4-C5-C6 55°; C4-C5-C6-O7 -70°; C5-C6-O7-H23 47°; C4-C5-C8-C9 -55°; hydrogen bond O7-H···N2 1.95 Å | 3.90 |
| 5 | C1-N2-C4-C5 77°; N2-C4-C5-C6 178°; C4-C5-C6-O7 177°; C5-C6-O7-H23 -63°; C4-C5-C8-C9 -79° | 4.18 |

COC(=O)c1nnc([C@H](Sc2nnn(C(N)=O)n2)C(F)(F)F)o1

| conformer | shape | energy above the lowest (kJ/mol) |
| --- | --- | --- |
| 1 | C1-O2-C3-O4 -1°; O2-C3-C5-N6 -16°; N7-C8-C9-S10 -106°; C8-C9-S10-C11 -76°; C9-S10-C11-N12 -113°; hydrogen bond N16-H···O4 2.10 Å | 0.00 |
| 2 | C1-O2-C3-O4 0°; O2-C3-C5-N6 0°; N7-C8-C9-S10 -118°; C8-C9-S10-C11 73°; C9-S10-C11-N12 -178° | 1.74 |
| 3 | C1-O2-C3-O4 0°; O2-C3-C5-N6 -5°; N7-C8-C9-S10 29°; C8-C9-S10-C11 64°; C9-S10-C11-N12 -180° | 5.45 |
| 4 | C1-O2-C3-O4 0°; O2-C3-C5-N6 0°; N7-C8-C9-S10 -103°; C8-C9-S10-C11 69°; C9-S10-C11-N12 57° | 7.36 |
| 5 | C1-O2-C3-O4 -1°; O2-C3-C5-N6 175°; N7-C8-C9-S10 32°; C8-C9-S10-C11 62°; C9-S10-C11-N12 -177° | 7.51 |

O/N=C/c1ccc(Sc2ncns2)cc1S

| conformer | shape | energy above the lowest (kJ/mol) |
| --- | --- | --- |
| 1 | H17-O1-N2-C3 -180°; N2-C3-C4-C5 -179°; C6-C7-S8-C9 -87°; C7-S8-C9-N10 0°; C14-C15-S16-H23 179° | 0.00 |
| 2 | H17-O1-N2-C3 -179°; N2-C3-C4-C5 180°; C6-C7-S8-C9 -65°; C7-S8-C9-N10 2°; C14-C15-S16-H23 -178° | 0.05 |
| 3 | H17-O1-N2-C3 180°; N2-C3-C4-C5 -179°; C6-C7-S8-C9 -115°; C7-S8-C9-N10 3°; C14-C15-S16-H23 178° | 0.33 |
| 4 | H17-O1-N2-C3 -178°; N2-C3-C4-C5 16°; C6-C7-S8-C9 118°; C7-S8-C9-N10 1°; C14-C15-S16-H23 15° | 2.83 |
| 5 | H17-O1-N2-C3 -180°; N2-C3-C4-C5 7°; C6-C7-S8-C9 74°; C7-S8-C9-N10 4°; C14-C15-S16-H23 8° | 3.05 |

O=C(N[C@H]1Cc2cnnc(NO)c2CO1)[C@H]1CCNC1

| conformer | shape | energy above the lowest (kJ/mol) |
| --- | --- | --- |
| 1 | O1-C2-N3-C4 -13°; C2-N3-C4-C5 153°; N9-C10-N11-O12 -128°; C10-N11-O12-H27 -132°; O1-C2-C16-C17 102°; hydrogen bond N3-H···N19 2.11 Å | 0.00 |
| 2 | O1-C2-N3-C4 -2°; C2-N3-C4-C5 79°; N9-C10-N11-O12 -128°; C10-N11-O12-H27 -134°; O1-C2-C16-C17 109°; hydrogen bond N3-H···N19 2.13 Å | 6.44 |
| 3 | O1-C2-N3-C4 2°; C2-N3-C4-C5 81°; N9-C10-N11-O12 -10°; C10-N11-O12-H27 3°; O1-C2-C16-C17 113°; hydrogen bond N3-H···N19 2.12 Å; hydrogen bond O12-H···N9 1.88 Å | 8.03 |
| 4 | O1-C2-N3-C4 -3°; C2-N3-C4-C5 150°; N9-C10-N11-O12 -11°; C10-N11-O12-H27 5°; O1-C2-C16-C17 -43°; hydrogen bond O12-H···N9 1.89 Å | 13.59 |
| 5 | O1-C2-N3-C4 -2°; C2-N3-C4-C5 84°; N9-C10-N11-O12 119°; C10-N11-O12-H27 -58°; O1-C2-C16-C17 111°; hydrogen bond N3-H···N19 2.12 Å | 17.21 |

O=C(N[C@H]1Cc2cnnc(NO)c2CO1)[C@@H]1CCNC1

| conformer | shape | energy above the lowest (kJ/mol) |
| --- | --- | --- |
| 1 | O1-C2-N3-C4 -2°; C2-N3-C4-C5 85°; N9-C10-N11-O12 10°; C10-N11-O12-H27 -4°; O1-C2-C16-C17 -106°; hydrogen bond N3-H···N19 2.13 Å; hydrogen bond O12-H···N9 1.88 Å | 0.00 |
| 2 | O1-C2-N3-C4 -10°; C2-N3-C4-C5 153°; N9-C10-N11-O12 -129°; C10-N11-O12-H27 -133°; O1-C2-C16-C17 32° | 4.35 |
| 3 | O1-C2-N3-C4 14°; C2-N3-C4-C5 -53°; N9-C10-N11-O12 126°; C10-N11-O12-H27 134°; O1-C2-C16-C17 -103°; hydrogen bond N3-H···N19 2.10 Å | 7.15 |
| 4 | O1-C2-N3-C4 -4°; C2-N3-C4-C5 74°; N9-C10-N11-O12 10°; C10-N11-O12-H27 -5°; O1-C2-C16-C17 41°; hydrogen bond O12-H···N9 1.89 Å | 10.54 |
| 5 | O1-C2-N3-C4 160°; C2-N3-C4-C5 161°; N9-C10-N11-O12 10°; C10-N11-O12-H27 -4°; O1-C2-C16-C17 18°; hydrogen bond O12-H···N9 1.89 Å | 15.52 |